Enthalpies of isomers, calculated (isolated molecules, 298.15 K):

**C9H15NO3 (±0.01 eV)**

isomer: relative enthalpy (eV)
COC(=O)CC(=O)/C=C/CN(C)C: 0.000
COC(=O)CC(=O)/C=C\CN(C)C: 0.083

**C13H17NO2 (±0.03 eV)**

NC(=O)[C@H]1CCC[C@@H](Cc2ccccc2)O1: 0.000
CC(=O)N[C@H](CC=O)CCc1ccccc1: 0.281
CC(=O)N[C@H]1CC[C@@H](Oc2ccccc2)C1: 0.354
CC(C)C(=O)/C=C/[C@H](O)c1ccc(N)cc1: 1.130
CC(C)(C)[C@H]1NC(=O)[C@@H]1Oc1ccccc1: 1.147
CC(=O)[C@H]1CN(Cc2ccccc2)CCO1: 1.385
COC(=O)c1ccccc1N(C)C1CCC1: 1.784
COc1ccc(/C=C/N(C)CC(C)=O)cc1: 1.985

**C13H18F3NO2S3 (±0.014 eV)**

N#C[C@H]1CSCS[C@@H]1SC[C@]1(OC(F)(F)F)CC[C@H]1CCO: 0.000
N#C[C@H]1CSCS[C@@H]1SC[C@]1(OC(F)(F)F)CC[C@@H]1CCO: 0.044
N#C[C@H]1CSCS[C@H]1SC[C@@]1(OC(F)(F)F)CC[C@H]1CCO: 0.097

**C12H13N3OS2 (±0.03 eV)**

CSc1cc2nnsc2c2c1[C@H](C(N)=O)CCC2: 0.000
CN(C)c1cc(S)ccc1NC(=O)c1ccns1: 0.575
CN[C@H](C#CCSc1cc[nH]c1)Sc1cnco1: 3.358

**C9H13FO3 (±0.01 eV)**

C=C[C@H](CF)OC/C=C\OC(C)=O: 0.000
C=C[C@H](CF)OC/C=C/OC(C)=O: 0.009

**C14H18N6O2 (±0.04 eV)**

Cc1nc(Cc2cnnc(C(C)C)c2CO)nc(C(N)=O)n1: 0.000
NCc1cc(C(=O)N(CCO)[C@H]2Cc3ncncc3N2)c[nH]1: 0.079
CN(c1ccc(OC(=O)C2CCNCC2)cc1)c1nn[nH]n1: 1.302
CN(C)[C@H](c1ccncn1)c1cnc(CCO)nc1/C=N/O: 2.241
O=C(CN1CNC[C@H](NCc2nnon2)C1)c1ccccc1: 3.221
C(=C\n1ccnc1OCN1CCCCOC1)/c1cnnnc1: 3.383
CN(C)c1cc(/N=C/C2(Oc3nnon3)CCCC2)ccn1: 3.436

**C10H14O (±0.009 eV)**

C=C[C@H]1CC[C@H](C2CC2)C1=O: 0.000
C=C[C@H]1CC[C@@H](C2CC2)C1=O: 0.012

**C12H14ClFN2O2S (±0.013 eV)**

C=Cc1cc(N[C@H]2CC[C@H]2S(N)(=O)=O)cc(F)c1Cl: 0.000
C=Cc1cc(N[C@H]2CC[C@@H]2S(N)(=O)=O)cc(F)c1Cl: 0.021